Reaction enthalpies from bond strengths (computed, gas phase, 298.15 K, bond dissociation enthalpies in kcal/mol, from a machine-learned potential, ±0.5 kcal/mol):

CN(CN)C(=O)CC(N)=O + hydrogen sulfide, S -> methanethiol, CS + NCNC(=O)CC(N)=O
Broken: C-N in CN(CN)C(=O)CC(N)=O 90.4, S-H in hydrogen sulfide, S 90.9
Formed: C-S in methanethiol, CS 74.4, N-H in NCNC(=O)CC(N)=O 109.9
ΔH = 181.3 - 184.3 = -3.0 kcal/mol